**Bonds broken and formed, calculated (gas phase, 298.15 K, bond dissociation enthalpies in kJ/mol, from a machine-learned potential, ±3 kJ/mol)**

COc1ccc(OCCNN)cc1 + chlorine (ClCl) → COc1ccc(OCCNN)c(Cl)c1 + hydrogen chloride (Cl); broken C-H in COc1ccc(OCCNN)cc1 471, Cl-Cl in chlorine (ClCl) 242; formed C-Cl in COc1ccc(OCCNN)c(Cl)c1 399, H-Cl in hydrogen chloride (Cl) 431; ΔH 713 - 830 = -117 kJ/mol

COc1ccc2nccnc2c1 + methane (C) → dimethyl ether (COC) + c1ccc2nccnc2c1; broken O-C in COc1ccc2nccnc2c1 434, C-H in methane (C) 438; formed O-C in dimethyl ether (COC) 349, C-H in c1ccc2nccnc2c1 473; ΔH 872 - 822 = 50 kJ/mol

COc1cccc(CCc2ccc3nnncc3n2)c1 + chloromethane (CCl) → Cc1ccc2nnncc2n1 + COc1cccc(CCCl)c1; broken C-C in COc1cccc(CCc2ccc3nnncc3n2)c1 432, C-Cl in chloromethane (CCl) 350; formed C-C in Cc1ccc2nnncc2n1 423, C-Cl in COc1cccc(CCCl)c1 357; ΔH 782 - 780 = 2 kJ/mol